Bond strengths (computed, gas phase, 298.15 K, from a machine-learned potential, ±0.5 kcal/mol):

**CN(C)CNC(=O)OCCO**

bond: radicals formed; bond dissociation enthalpy (kcal/mol)
C-N: C[N]C + [CH2]NC(=O)OCCO; 77.3
C-N: [CH3] + C[N]CNC(=O)OCCO; 80.8
C-C: [CH2]OC(=O)NCN(C)C + [CH2]O; 88.5
C-O: CN(C)CNC([O])=O + [CH2]CO; 91.7
C-H: CN(C)CNC(=O)OC[CH]O + [H]; 92.1
C-N: [CH2]N(C)C + [NH]C(=O)OCCO; 92.7
C-H: [CH2]N(C)CNC(=O)OCCO + [H]; 94.5
C-H: CN(C)[CH]NC(=O)OCCO + [H]; 94.8
C-O: [CH2]COC(=O)NCN(C)C + [OH]; 97.1
C-O: CN(C)CN[C]=O + [O]CCO; 100.4
C-H: CN(C)CNC(=O)O[CH]CO + [H]; 100.8
C-N: CN(C)C[NH] + O=[C]OCCO; 104.1
N-H: CN(C)C[N]C(=O)OCCO + [H]; 107.8
O-H: CN(C)CNC(=O)OCC[O] + [H]; 108.5

**NC(CC1CC1)CC1CC1**

C-C: N[CH]CC1CC1 + [CH2]C1CC1; 80.3
C-N: [NH2] + [CH](CC1CC1)CC1CC1; 87.3
C-H: N[C](CC1CC1)CC1CC1 + [H]; 90.7
C-H: NC([CH]C1CC1)CC1CC1 + [H]; 98.7
C-C: [CH2]C(N)CC1CC1 + [CH]1CC1; 99.6
N-H: [NH]C(CC1CC1)CC1CC1 + [H]; 101.1
C-H: NC(C[C]1CC1)CC1CC1 + [H]; 106.1
C-H: NC(CC1[CH]C1)CC1CC1 + [H]; 108.6

**CSC1CCC(=O)C(CO)C1**

C-S: C[S] + O=C1CC[CH]CC1CO; 72.5
C-S: [CH3] + O=C1CCC([S])CC1CO; 74.1
C-C: CSC1C[CH]C(=O)CC1 + [CH2]O; 80.8
C-H: CSC1CCC(=O)[C](CO)C1 + [H]; 90.3
C-H: CSC1C[CH]C(=O)C(CO)C1 + [H]; 91.6
C-H: CS[C]1CCC(=O)C(CO)C1 + [H]; 92.7
C-H: [CH2]SC1CCC(=O)C(CO)C1 + [H]; 93.7
C-H: CSC1CCC(=O)C([CH]O)C1 + [H]; 95.9
C-O: [CH2]C1CC(SC)CCC1=O + [OH]; 96.8
C-H: CSC1[CH]CC(=O)C(CO)C1 + [H]; 97.6
C-H: CSC1[CH]C(CO)C(=O)CC1 + [H]; 97.8
O-H: CSC1CCC(=O)C(C[O])C1 + [H]; 107.2

**CC(=O)NC(NC(=O)c1ccccc1)C(=O)O**

C-H: CC(=O)N[C](NC(=O)c1ccccc1)C(=O)O + [H]; 79.8
C-N: CC(=O)N[CH]C(=O)O + [NH]C(=O)c1ccccc1; 82.0
C-N: CC([NH])=O + O=C(O)[CH]NC(=O)c1ccccc1; 82.7
C-C: CC(=O)N[CH]NC(=O)c1ccccc1 + O=[C]O; 82.9
C-C: [CH3] + O=[C]NC(NC(=O)c1ccccc1)C(=O)O; 90.9
C-N: C[C]=O + [NH]C(NC(=O)c1ccccc1)C(=O)O; 98.1
C-H: [CH2]C(=O)NC(NC(=O)c1ccccc1)C(=O)O + [H]; 98.6
C-N: CC(=O)NC([NH])C(=O)O + O=[C]c1ccccc1; 99.2
C-C: CC(=O)NC(N[C]=O)C(=O)O + [c]1ccccc1; 103.3
N-H: CC(=O)NC([N]C(=O)c1ccccc1)C(=O)O + [H]; 107.5
N-H: CC(=O)[N]C(NC(=O)c1ccccc1)C(=O)O + [H]; 108.7
C-H: CC(=O)NC(NC(=O)c1[c]cccc1)C(=O)O + [H]; 111.3
O-H: CC(=O)NC(NC(=O)c1ccccc1)C([O])=O + [H]; 112.3
C-O: CC(=O)NC([C]=O)NC(=O)c1ccccc1 + [OH]; 112.7
C-H: CC(=O)NC(NC(=O)c1cc[c]cc1)C(=O)O + [H]; 113.0
C-H: CC(=O)NC(NC(=O)c1c[c]ccc1)C(=O)O + [H]; 113.1